**Reaction enthalpies from bond strengths, calculated (isolated molecules, 298.15 K, bond dissociation enthalpies in kcal/mol, machine-learned potential, ±0.5 kcal/mol)**

C#CC(CC(F)F)=NO + [H][H] -> CC(F)F + C#CC=NO
Broken: C-C in C#CC(CC(F)F)=NO 93.8, H-H in [H][H] 104.1
Formed: C-H in CC(F)F 104.9, C-H in C#CC=NO 100.7
ΔH = 197.9 - 205.6 = -7.7 kcal/mol